Conformers, calculated (isolated molecules, atoms numbered as in the SMILES, hydrogens last, ±0.1 kcal/mol):

COC(=O)C[C@H](C)OC(=O)C[SiH3]

| conformer | shape | ΔE (kcal/mol) |
| --- | --- | --- |
| 1 | C1-O2-C3-O4 0°; O2-C3-C5-C6 -152°; C3-C5-C6-C7 -179°; C5-C6-O8-C9 -149°; C6-O8-C9-O10 -7° | 0.00 |
| 2 | C1-O2-C3-O4 -5°; O2-C3-C5-C6 -94°; C3-C5-C6-C7 -167°; C5-C6-O8-C9 -91°; C6-O8-C9-O10 0° | 0.41 |
| 3 | C1-O2-C3-O4 -1°; O2-C3-C5-C6 168°; C3-C5-C6-C7 -70°; C5-C6-O8-C9 -155°; C6-O8-C9-O10 -1° | 1.22 |
| 4 | C1-O2-C3-O4 0°; O2-C3-C5-C6 -52°; C3-C5-C6-C7 -60°; C5-C6-O8-C9 -80°; C6-O8-C9-O10 -1° | 1.46 |

COC(=O)C[C@H](C)OC(=O)Cc1cccs1

| conformer | shape | ΔE (kcal/mol) |
| --- | --- | --- |
| 1 | C1-O2-C3-O4 2°; O2-C3-C5-C6 46°; C3-C5-C6-C7 174°; C5-C6-O8-C9 -146°; C6-O8-C9-O10 -6° | 0.00 |
| 2 | C1-O2-C3-O4 2°; O2-C3-C5-C6 99°; C3-C5-C6-C7 70°; C5-C6-O8-C9 -75°; C6-O8-C9-O10 -2° | 0.88 |
| 3 | C1-O2-C3-O4 -1°; O2-C3-C5-C6 169°; C3-C5-C6-C7 -69°; C5-C6-O8-C9 -78°; C6-O8-C9-O10 -4° | 1.34 |
| 4 | C1-O2-C3-O4 1°; O2-C3-C5-C6 -159°; C3-C5-C6-C7 -176°; C5-C6-O8-C9 -153°; C6-O8-C9-O10 -5° | 2.04 |

COCC(=O)O[C@H](C)C[C@H]1CO1

| conformer | shape | ΔE (kcal/mol) |
| --- | --- | --- |
| 1 | C1-O2-C3-C4 -75°; O2-C3-C4-O5 2°; C3-C4-O6-C7 -172°; C4-O6-C7-C8 -167°; O6-C7-C9-C10 46° | 0.00 |
| 2 | C1-O2-C3-C4 74°; O2-C3-C4-O5 -2°; C3-C4-O6-C7 -180°; C4-O6-C7-C8 -157°; O6-C7-C9-C10 -173° | 0.03 |
| 3 | C1-O2-C3-C4 75°; O2-C3-C4-O5 -3°; C3-C4-O6-C7 -178°; C4-O6-C7-C8 -144°; O6-C7-C9-C10 -63° | 0.08 |
| 4 | C1-O2-C3-C4 -74°; O2-C3-C4-O5 0°; C3-C4-O6-C7 178°; C4-O6-C7-C8 -83°; O6-C7-C9-C10 -174° | 0.51 |
| 5 | C1-O2-C3-C4 71°; O2-C3-C4-O5 -155°; C3-C4-O6-C7 178°; C4-O6-C7-C8 -80°; O6-C7-C9-C10 -63° | 0.68 |

COCC(=O)O[C@H](C)CCCl

| conformer | shape | ΔE (kcal/mol) |
| --- | --- | --- |
| 1 | C1-O2-C3-C4 68°; O2-C3-C4-O5 -143°; C3-C4-O6-C7 -176°; C4-O6-C7-C8 -81°; O6-C7-C9-C10 -52° | 0.00 |
| 2 | C1-O2-C3-C4 75°; O2-C3-C4-O5 -4°; C3-C4-O6-C7 179°; C4-O6-C7-C8 -82°; O6-C7-C9-C10 -63° | 0.66 |
| 3 | C1-O2-C3-C4 -74°; O2-C3-C4-O5 2°; C3-C4-O6-C7 180°; C4-O6-C7-C8 -81°; O6-C7-C9-C10 180° | 1.10 |
| 4 | C1-O2-C3-C4 74°; O2-C3-C4-O5 -2°; C3-C4-O6-C7 -180°; C4-O6-C7-C8 -82°; O6-C7-C9-C10 179° | 1.18 |
| 5 | C1-O2-C3-C4 -178°; O2-C3-C4-O5 -158°; C3-C4-O6-C7 -178°; C4-O6-C7-C8 -83°; O6-C7-C9-C10 -57° | 1.23 |

COCC(=O)O[C@H](C)CCF

| conformer | shape | ΔE (kcal/mol) |
| --- | --- | --- |
| 1 | C1-O2-C3-C4 74°; O2-C3-C4-O5 -3°; C3-C4-O6-C7 -180°; C4-O6-C7-C8 -82°; O6-C7-C9-C10 -64° | 0.00 |
| 2 | C1-O2-C3-C4 -75°; O2-C3-C4-O5 168°; C3-C4-O6-C7 -178°; C4-O6-C7-C8 -81°; O6-C7-C9-C10 -63° | 0.41 |
| 3 | C1-O2-C3-C4 74°; O2-C3-C4-O5 0°; C3-C4-O6-C7 -179°; C4-O6-C7-C8 -157°; O6-C7-C9-C10 -170° | 0.72 |
| 4 | C1-O2-C3-C4 74°; O2-C3-C4-O5 -2°; C3-C4-O6-C7 179°; C4-O6-C7-C8 -142°; O6-C7-C9-C10 -66° | 0.79 |
| 5 | C1-O2-C3-C4 -74°; O2-C3-C4-O5 1°; C3-C4-O6-C7 180°; C4-O6-C7-C8 -81°; O6-C7-C9-C10 -177° | 0.91 |

COCC(=O)O[C@H](C)Cc1ccc(OC)cc1

| conformer | shape | ΔE (kcal/mol) |
| --- | --- | --- |
| 1 | C1-O2-C3-C4 -74°; O2-C3-C4-O5 -4°; C3-C4-O6-C7 -172°; C4-O6-C7-C8 -136°; O6-C7-C9-C10 -55° | 0.00 |
| 2 | C1-O2-C3-C4 68°; O2-C3-C4-O5 -149°; C3-C4-O6-C7 -176°; C4-O6-C7-C8 -84°; O6-C7-C9-C10 -57° | 0.46 |
| 3 | C1-O2-C3-C4 74°; O2-C3-C4-O5 -2°; C3-C4-O6-C7 -179°; C4-O6-C7-C8 -157°; O6-C7-C9-C10 -171° | 0.59 |
| 4 | C1-O2-C3-C4 73°; O2-C3-C4-O5 0°; C3-C4-O6-C7 -175°; C4-O6-C7-C8 -91°; O6-C7-C9-C10 -62° | 0.98 |
| 5 | C1-O2-C3-C4 73°; O2-C3-C4-O5 -164°; C3-C4-O6-C7 179°; C4-O6-C7-C8 -156°; O6-C7-C9-C10 -172° | 1.34 |